**Proton affinities (computed, isolated molecules, 298.15 K, ±1.8 kJ/mol)**

NCN1CC(F)CC1=O

ion formed,atom,proton affinity (kJ/mol)
NCN1CC(F)CC1=[OH+],O,923.3
[NH3+]CN1CC(F)CC1=O,N,919.1

BrC1COOC1

ion formed,atom,proton affinity (kJ/mol)
BrC1CO[OH+]C1,O,742.6

CCNC(=S)NF

ion formed,atom,proton affinity (kJ/mol)
CCNC(=[SH+])NF,S,867.8

Fc1ncc[nH]1

ion formed,atom,proton affinity (kJ/mol)
Fc1[nH]cc[nH+]1,N,901.8

CSCC(F)(F)F

ion formed,atom,proton affinity (kJ/mol)
C[SH+]CC(F)(F)F,S,786.0